Calculated positions (Å) and forces (kJ/mol/Å, ±0.9), distorted molecules. Atoms in the order of the SMILES, hydrogens last

O[C@@H]1CC[C@H](c2ccco2)C1

Energy above the relaxed shape: 574.7 kJ/mol

atom x y z Fx Fy Fz
O1 -1.005 0.292 -2.063 -40.0 297.5 -655.3
C2 0.082 1.072 -1.926 195.9 3.8 439.9
C3 1.387 0.241 -2.040 -97.8 94.5 -186.9
C4 1.378 -0.549 -0.751 -127.3 -214.3 -143.6
C5 0.603 0.503 0.397 970.3 -271.9 -136.9
C6 0.082 -0.431 1.174 -889.3 -405.5 704.9
C7 -0.194 -0.708 2.555 156.1 149.4 -155.2
C8 -1.592 -1.229 2.718 543.2 -11.8 513.5
C9 -2.087 -1.463 1.571 -183.8 59.7 -173.5
O10 -1.433 -0.884 0.648 342.6 120.5 -421.2
C11 0.100 1.556 -0.361 81.3 525.8 -263.0
H12 -1.294 -0.245 -1.437 -115.3 -316.2 475.5
H13 0.166 1.945 -2.525 -88.4 48.6 -99.8
H14 2.246 0.968 -2.026 -59.9 -79.7 -54.6
H15 1.149 -0.272 -3.126 137.5 65.3 268.6
H16 2.355 -1.055 -0.524 -83.3 91.6 39.2
H17 0.642 -1.449 -0.925 116.6 155.6 54.8
H18 1.663 0.610 1.002 -231.6 78.3 -96.8
H19 0.670 -0.414 3.303 -225.2 -85.9 -117.0
H20 -1.773 -1.763 3.596 -88.4 -33.6 127.3
H21 -3.046 -1.831 1.374 -105.0 -72.6 -59.4
H22 -0.886 1.915 -0.014 51.2 4.1 -37.3
H23 0.968 2.470 -0.287 -259.5 -203.1 -23.4

C[S@@](=O)COC(=O)OCS

Energy above the relaxed shape: 30.5 kJ/mol

atom x y z Fx Fy Fz
C1 0.568 1.272 -2.496 112.4 57.8 68.4
S2 -0.420 -0.147 -2.251 22.3 -99.6 72.5
O3 -0.379 -0.940 -3.492 -13.3 -13.6 -41.5
C4 0.816 -1.023 -1.162 -191.7 31.7 80.2
O5 1.038 -0.271 0.036 -131.0 -112.2 40.3
C6 0.106 -0.570 1.005 153.0 223.3 135.1
O7 -0.806 -1.332 0.996 -1.8 -39.3 -55.5
O8 0.446 0.256 2.055 -73.8 -57.4 -43.4
C9 -0.497 0.194 3.189 -11.2 -221.1 -228.6
S10 -2.031 1.021 2.895 -32.8 34.1 1.0
H11 0.758 1.768 -1.533 -8.6 -25.3 -16.8
H12 0.014 1.949 -3.098 -40.5 50.8 -65.9
H13 1.521 1.009 -2.963 -21.8 -2.8 -3.8
H14 0.368 -2.007 -0.952 30.4 38.5 -11.1
H15 1.728 -1.074 -1.668 125.3 -13.0 -84.2
H16 -0.649 -0.891 3.357 -6.4 77.0 24.5
H17 -0.009 0.656 3.978 88.8 78.7 130.2
H18 -2.574 0.068 2.136 0.6 -7.4 -1.7